Computed conformers (isolated molecules, atoms numbered as in the SMILES, hydrogens last, ±0.004 eV)

O=C(Nc1ccccc1Cc1ccoc1)[C@H]1CC[C@@H]2C[C@@H]2C1:

conformer: shape | ΔE (eV)
1: O1-C2-N3-C4 1°; C2-N3-C4-C5 18°; C8-C9-C10-C11 117°; C9-C10-C11-C12 -46°; O1-C2-C16-C17 -44° | 0.000
2: O1-C2-N3-C4 -6°; C2-N3-C4-C5 -14°; C8-C9-C10-C11 -118°; C9-C10-C11-C12 39°; O1-C2-C16-C17 122° | 0.008
3: O1-C2-N3-C4 -168°; C2-N3-C4-C5 -75°; C8-C9-C10-C11 -109°; C9-C10-C11-C12 54°; O1-C2-C16-C17 -27° | 0.100
4: O1-C2-N3-C4 -4°; C2-N3-C4-C5 -126°; C8-C9-C10-C11 -127°; C9-C10-C11-C12 41°; O1-C2-C16-C17 107° | 0.118
5: O1-C2-N3-C4 1°; C2-N3-C4-C5 -123°; C8-C9-C10-C11 -122°; C9-C10-C11-C12 -143°; O1-C2-C16-C17 -24° | 0.118

O=C(Nc1ccccc1F)[C@H]1CCCN1:

1: O1-C2-N3-C4 1°; C2-N3-C4-C5 0°; O1-C2-C11-C12 62°; hydrogen bond N3-H···N15 2.05 Å | 0.000
2: O1-C2-N3-C4 -1°; C2-N3-C4-C5 4°; O1-C2-C11-C12 53°; hydrogen bond N3-H···N15 2.05 Å | 0.016
3: O1-C2-N3-C4 3°; C2-N3-C4-C5 -3°; O1-C2-C11-C12 -93°; hydrogen bond N15-H···O1 2.15 Å | 0.145
4: O1-C2-N3-C4 3°; C2-N3-C4-C5 -5°; O1-C2-C11-C12 -111° | 0.154
5: O1-C2-N3-C4 1°; C2-N3-C4-C5 1°; O1-C2-C11-C12 28° | 0.155

O=C(Nc1ccccc1F)N[C@H]1CCO[C@@H]2CCNCC[C@H]21:

1: O1-C2-N3-C4 1°; C2-N3-C4-C5 -8°; O1-C2-N11-C12 9°; C2-N11-C12-C13 80°; N11 on C12 axial; C17 on C16 equatorial; C21 on C22 equatorial | 0.000
2: O1-C2-N3-C4 -1°; C2-N3-C4-C5 7°; O1-C2-N11-C12 3°; C2-N11-C12-C13 133°; N11 on C12 axial; C17 on C16 equatorial; C21 on C22 equatorial | 0.008
3: O1-C2-N3-C4 -2°; C2-N3-C4-C5 7°; O1-C2-N11-C12 -4°; C2-N11-C12-C13 139°; hydrogen bond N11-H···O15 2.30 Å | 0.087
4: O1-C2-N3-C4 -1°; C2-N3-C4-C5 -2°; O1-C2-N11-C12 157°; C2-N11-C12-C13 177° | 0.110
5: O1-C2-N3-C4 3°; C2-N3-C4-C5 -14°; O1-C2-N11-C12 8°; C2-N11-C12-C13 75°; N11 on C12 axial; C17 on C16 equatorial; C21 on C22 equatorial | 0.115

O=C(Nc1ccccc1F)N[C@H]1CCO[C@@H]2CCNCC[C@@H]21:

1: O1-C2-N3-C4 -3°; C2-N3-C4-C5 16°; O1-C2-N11-C12 -7°; C2-N11-C12-C13 165°; N11 on C12 axial; C17 on C16 equatorial; C21 on C22 axial | 0.000
2: O1-C2-N3-C4 173°; C2-N3-C4-C5 55°; O1-C2-N11-C12 -7°; C2-N11-C12-C13 165°; N11 on C12 axial; C17 on C16 equatorial; C21 on C22 axial | 0.041
3: O1-C2-N3-C4 -174°; C2-N3-C4-C5 -53°; O1-C2-N11-C12 10°; C2-N11-C12-C13 73° | 0.107
4: O1-C2-N3-C4 0°; C2-N3-C4-C5 1°; O1-C2-N11-C12 3°; C2-N11-C12-C13 -63° | 0.116
5: O1-C2-N3-C4 -3°; C2-N3-C4-C5 2°; O1-C2-N11-C12 12°; C2-N11-C12-C13 81° | 0.143

O=C(Nc1ccccc1F)c1cncnn1:

1: O1-C2-N3-C4 0°; C2-N3-C4-C5 1°; O1-C2-C11-C12 0° | 0.000
2: O1-C2-N3-C4 2°; C2-N3-C4-C5 124°; O1-C2-C11-C12 4° | 0.160

O=C(Nc1ccccc1NC(=O)c1ncno1)c1cnsn1:

1: O1-C2-N3-C4 -8°; C2-N3-C4-C5 -129°; C8-C9-N10-C11 -37°; C9-N10-C11-O12 1°; N10-C11-C13-N14 4°; hydrogen bond N10-H···O1 1.90 Å | 0.000
2: O1-C2-N3-C4 -1°; C2-N3-C4-C5 -37°; C8-C9-N10-C11 -129°; C9-N10-C11-O12 -8°; N10-C11-C13-N14 -4°; hydrogen bond N3-H···O12 1.92 Å | 0.023
3: O1-C2-N3-C4 8°; C2-N3-C4-C5 131°; C8-C9-N10-C11 36°; C9-N10-C11-O12 0°; N10-C11-C13-N14 172°; hydrogen bond N10-H···O1 1.84 Å | 0.079
4: O1-C2-N3-C4 3°; C2-N3-C4-C5 -139°; C8-C9-N10-C11 -138°; C9-N10-C11-O12 6°; N10-C11-C13-N14 -4° | 0.141